**Geometry, computed (gas phase, Å, at the energy minimum)**

C=C/C=C\N[C@H](C=C)NC(C)=O, C9H14N2O:

Rotational constants (GHz): 1.113, 0.647, 0.471

26
C9H14N2O
C 1.121 -3.137 -2.474
C 1.108 -2.048 -1.692
C 0.998 -2.095 -0.247
C 1.088 -1.033 0.576
N 1.402 0.272 0.205
C 0.595 1.328 0.795
C 0.793 1.377 2.282
C -0.142 1.657 3.187
N -0.815 1.235 0.454
C -1.181 1.321 -0.857
C -2.621 1.008 -1.166
O -0.387 1.654 -1.722
H 1.185 -3.054 -3.549
H 1.069 -4.131 -2.050
H 1.161 -1.075 -2.169
H 0.847 -3.066 0.207
H 0.955 -1.170 1.642
H 1.444 0.404 -0.796
H 0.961 2.256 0.355
H 1.812 1.187 2.595
H 0.103 1.696 4.237
H -1.164 1.877 2.911
H -1.414 0.719 1.076
H -3.177 0.662 -0.298
H -3.092 1.908 -1.556
H -2.649 0.250 -1.945

CCC(=S)c1ccc(OC)cc1, C10H12OS:

Rotational constants (GHz): 1.818, 0.417, 0.351

24
C10H12OS
C -1.173 -3.199 0.623
C -1.345 -2.618 -0.783
C -1.896 -1.214 -0.728
S -3.501 -0.984 -0.947
C -0.965 -0.113 -0.425
C -1.427 1.208 -0.288
C -0.565 2.243 -0.003
C 0.804 1.996 0.156
O 1.568 3.077 0.433
C 2.960 2.863 0.581
C 1.289 0.699 0.027
C 0.404 -0.337 -0.260
H -0.768 -4.208 0.569
H -0.503 -2.591 1.229
H -2.138 -3.242 1.125
H -2.046 -3.231 -1.343
H -0.393 -2.633 -1.316
H -2.483 1.400 -0.411
H -0.923 3.257 0.102
H 3.393 2.455 -0.334
H 3.168 2.191 1.415
H 3.391 3.837 0.784
H 2.338 0.479 0.145
H 0.811 -1.333 -0.351

O=C(O)/C=C/C=C/C=C\OC(F)(F)F, C8H7F3O3:

Rotational constants (GHz): 2.110, 0.163, 0.156

21
C8H7F3O3
O -3.772 2.566 -0.873
C -4.127 1.457 -0.560
O -5.429 1.101 -0.500
C -3.246 0.334 -0.201
C -1.912 0.496 -0.203
C -0.977 -0.548 0.133
C 0.358 -0.359 0.121
C 1.302 -1.400 0.454
C 2.629 -1.250 0.449
O 3.182 -0.029 0.108
C 4.530 0.029 0.134
F 4.890 1.245 -0.217
F 5.085 -0.844 -0.707
F 5.019 -0.232 1.346
H -5.931 1.887 -0.747
H -3.711 -0.606 0.060
H -1.518 1.469 -0.476
H -1.379 -1.518 0.403
H 0.754 0.612 -0.150
H 0.927 -2.376 0.727
H 3.327 -2.034 0.698

O=C(O)/C=C/C=C\C=C/OC(F)(F)F, C8H7F3O3:

Rotational constants (GHz): 2.666, 0.165, 0.160

21
C8H7F3O3
O 2.565 1.653 3.091
C 2.923 0.504 3.007
O 3.911 -0.007 3.772
C 2.370 -0.509 2.094
C 1.373 -0.183 1.255
C 0.779 -1.118 0.329
C -0.225 -0.836 -0.530
C -0.876 0.449 -0.668
C -1.863 0.693 -1.533
O -2.318 -0.314 -2.365
C -3.323 0.026 -3.199
F -3.629 -1.034 -3.916
F -4.408 0.427 -2.538
F -2.978 1.017 -4.021
H 4.215 0.716 4.335
H 2.793 -1.503 2.128
H 1.013 0.838 1.292
H 1.181 -2.123 0.333
H -0.582 -1.627 -1.176
H -0.573 1.282 -0.052
H -2.350 1.650 -1.638